Effects of one substituent (computed, isolated molecules, 298.15 K, from a machine-learned potential, ±2 kJ/mol)

Bond dissociation enthalpy:

substituent,molecule,product,bond dissociation enthalpy (kJ/mol)
dimethylamino,CN(C)c1cccc(CCS)c1,CN(C)c1c[c]cc(CCS)c1 + [H],469
ethyl,CCc1cccc(CCS)c1,CCc1c[c]cc(CCS)c1 + [H],470
amino,Nc1cccc(CCS)c1,Nc1c[c]cc(CCS)c1 + [H],470
benzyl,SCCc1cccc(Cc2ccccc2)c1,SCCc1c[c]cc(Cc2ccccc2)c1 + [H],471
methoxy,COc1cccc(CCS)c1,COc1c[c]cc(CCS)c1 + [H],471
carbamoyl,NC(=O)c1cccc(CCS)c1,NC(=O)c1c[c]cc(CCS)c1 + [H],472
methoxycarbonyl,COC(=O)c1cccc(CCS)c1,COC(=O)c1c[c]cc(CCS)c1 + [H],472
methylsulfonyl,CS(=O)(=O)c1cccc(CCS)c1,CS(=O)(=O)c1c[c]cc(CCS)c1 + [H],473

Proton affinity:

substituent,molecule,product,proton affinity (kJ/mol)
difluoromethyl,COC(=O)OCC(F)F,COC(=[OH+])OCC(F)F,812
methylsulfonyl,COC(=O)OCS(C)(=O)=O,COC(=[OH+])OCS(C)(=O)=O,830
ethyl,CCCOC(=O)OC,CCCOC(=[OH+])OC,842
dimethylphosphino,COC(=O)OCP(C)C,COC(=[OH+])OCP(C)C,843
cyclobutyl,COC(=O)OCC1CCC1,COC(=[OH+])OCC1CCC1,847
4-methoxyphenyl,COC(=O)OCc1ccc(OC)cc1,COC(=[OH+])OCc1ccc(OC)cc1,859
oxiranyl,COC(=O)OCC1CO1,COC(=[OH+])OCC1CO1,864
2-hydroxyethyl,COC(=O)OCCCO,COC(=[OH+])OCCCO,873